**Conformers (computed, isolated molecules, atoms numbered as in the SMILES, hydrogens last, from a machine-learned potential, ±0.1 kcal/mol)**

NC(=O)[C@H]1CCC[C@H]2c3nncnc3[C@@H]21

| conformer | shape | ΔE (kcal/mol) |
| --- | --- | --- |
| 1 | H16-N1-C2-O3 179°; N1-C2-C4-C5 -152°; C2 on C4 equatorial; C9 on C8 equatorial; C14 on C15 equatorial | 0.00 |
| 2 | H16-N1-C2-O3 -168°; N1-C2-C4-C5 133°; C2 on C4 equatorial; C9 on C8 equatorial; C14 on C15 equatorial | 1.81 |
| 3 | H16-N1-C2-O3 -177°; N1-C2-C4-C5 -169° | 3.17 |
| 4 | H16-N1-C2-O3 -170°; N1-C2-C4-C5 102° | 4.49 |
| 5 | H16-N1-C2-O3 -167°; N1-C2-C4-C5 -53° | 8.10 |

NC(=O)[C@H]1CCC[C@@H]2c3nncnc3[C@@H]12

| conformer | shape | ΔE (kcal/mol) |
| --- | --- | --- |
| 1 | H16-N1-C2-O3 -163°; N1-C2-C4-C5 170° | 0.00 |
| 2 | H16-N1-C2-O3 -162°; N1-C2-C4-C5 -56° | 5.18 |

CC(C)(C)[C@]1(Cl)CC[C@H](O)C1

| conformer | shape | ΔE (kcal/mol) |
| --- | --- | --- |
| 1 | C1-C2-C5-Cl6 177°; C8-C9-O10-H26 63° | 0.00 |
| 2 | C1-C2-C5-Cl6 61°; C8-C9-O10-H26 173° | 0.83 |
| 3 | C1-C2-C5-Cl6 -180°; C8-C9-O10-H26 -59° | 1.60 |

CC(C)(C)[C@]1(Cl)CC[C@@H](O)C1

| conformer | shape | ΔE (kcal/mol) |
| --- | --- | --- |
| 1 | C1-C2-C5-Cl6 -61°; C8-C9-O10-H26 61° | 0.00 |
| 2 | C1-C2-C5-Cl6 -64°; C8-C9-O10-H26 149° | 2.02 |
| 3 | C1-C2-C5-Cl6 -179°; C8-C9-O10-H26 -67° | 2.04 |
| 4 | C1-C2-C5-Cl6 58°; C8-C9-O10-H26 -174° | 2.51 |

CC(=O)OCC[C@H](Cl)c1ccc(F)cc1

| conformer | shape | ΔE (kcal/mol) |
| --- | --- | --- |
| 1 | C1-C2-O4-C5 179°; C2-O4-C5-C6 180°; O4-C5-C6-C7 60°; C5-C6-C7-Cl8 -179°; C6-C7-C9-C10 -111° | 0.00 |
| 2 | C1-C2-O4-C5 -177°; C2-O4-C5-C6 108°; O4-C5-C6-C7 -69°; C5-C6-C7-Cl8 -164°; C6-C7-C9-C10 -130° | 0.06 |
| 3 | C1-C2-O4-C5 180°; C2-O4-C5-C6 -83°; O4-C5-C6-C7 -60°; C5-C6-C7-Cl8 -64°; C6-C7-C9-C10 58° | 0.19 |
| 4 | C1-C2-O4-C5 -179°; C2-O4-C5-C6 -100°; O4-C5-C6-C7 83°; C5-C6-C7-Cl8 -168°; C6-C7-C9-C10 64° | 0.41 |
| 5 | C1-C2-O4-C5 180°; C2-O4-C5-C6 82°; O4-C5-C6-C7 -175°; C5-C6-C7-Cl8 -61°; C6-C7-C9-C10 66° | 0.69 |

NNc1nccc(Oc2ccoc2)c1C(F)(F)F

| conformer | shape | ΔE (kcal/mol) |
| --- | --- | --- |
| 1 | H19-N1-N2-C3 77°; N1-N2-C3-N4 -11°; C6-C7-O8-C9 13°; C7-O8-C9-C10 70°; C7-C14-C15-F16 -62° | 0.00 |
| 2 | H19-N1-N2-C3 38°; N1-N2-C3-N4 11°; C6-C7-O8-C9 13°; C7-O8-C9-C10 69°; C7-C14-C15-F16 -180° | 0.00 |
| 3 | H19-N1-N2-C3 32°; N1-N2-C3-N4 11°; C6-C7-O8-C9 -15°; C7-O8-C9-C10 -67°; C7-C14-C15-F16 -7° | 0.67 |
| 4 | H19-N1-N2-C3 77°; N1-N2-C3-N4 -11°; C6-C7-O8-C9 34°; C7-O8-C9-C10 -151°; C7-C14-C15-F16 -65° | 1.21 |